A distorted molecule, calculated positions (nm) and forces (kJ/mol/nm, ±9). Atoms in the order of the SMILES, hydrogens last

C=C(Cl)/C=C/CC(=O)O

Energy above the relaxed shape: 27.9 kJ/mol

16
positions, forces
C 0.0538 -0.0906 0.3289 -20 5 -7
C 0.0902 -0.0779 0.2010 58 -7 -50
Cl 0.2562 -0.1031 0.1570 -15 4 20
C -0.0026 -0.0442 0.0940 -171 51 -105
C 0.0283 -0.0304 -0.0352 1266 -273 117
C -0.0641 -0.0007 -0.1438 -4325 1002 1704
C -0.0328 0.1167 -0.2275 802 98 -601
O 0.0759 0.1675 -0.2315 125 410 -44
O -0.1351 0.1564 -0.3060 -66 -99 167
H -0.0496 -0.0751 0.3562 9 0 0
H 0.1249 -0.1161 0.4058 -1 4 -2
H -0.1050 -0.0301 0.1270 -16 0 -20
H 0.1304 -0.0428 -0.0683 194 -53 256
H -0.1710 0.0239 -0.0956 1951 -461 -926
H -0.0890 -0.0838 -0.2061 186 -662 -557
H -0.1009 0.2284 -0.3605 23 -17 48